# Conformers of CC(=O)[C@](/C=N\O)(CC=O)Sc1nc(S(C)(=O)=O)[nH]c1[C@@H](N)NN, computed (gas phase, atoms numbered as in the SMILES, hydrogens last, from a machine-learned potential, ±0.1 kcal/mol)

| conformer | shape | relative energy (kcal/mol) |
| --- | --- | --- |
| 1 | C1-C2-C4-C5 -52°; C2-C4-C5-N6 -51°; C5-N6-O7-H29 178°; C2-C4-C8-C9 -176°; C4-C8-C9-O10 138° | 0.00 |
| 2 | C1-C2-C4-C5 -44°; C2-C4-C5-N6 -53°; C5-N6-O7-H29 179°; C2-C4-C8-C9 168°; C4-C8-C9-O10 -12°; hydrogen bond N24-H···O10 2.06 Å | 1.35 |
| 3 | C1-C2-C4-C5 -33°; C2-C4-C5-N6 -57°; C5-N6-O7-H29 -176°; C2-C4-C8-C9 179°; C4-C8-C9-O10 -117° | 1.51 |
| 4 | C1-C2-C4-C5 -8°; C2-C4-C5-N6 -152°; C5-N6-O7-H29 176°; C2-C4-C8-C9 71°; C4-C8-C9-O10 -13°; hydrogen bond N24-H···N22 2.27 Å | 3.41 |
| 5 | C1-C2-C4-C5 -51°; C2-C4-C5-N6 -41°; C5-N6-O7-H29 -177°; C2-C4-C8-C9 67°; C4-C8-C9-O10 114° | 5.30 |